Bonds broken and formed (calculated, isolated molecules, 298.15 K, bond dissociation enthalpies in kcal/mol, ±0.5 kcal/mol)

CCC(=O)COC(C)=O + ammonia (N) -> CC(=O)OCC(=O)CN + methane (C): ΔH 6.8 kcal/mol
  broken: C-C in CCC(=O)COC(C)=O 85.0, N-H in ammonia (N) 107.2
  formed: C-N in CC(=O)OCC(=O)CN 80.7, C-H in methane (C) 104.7

CC(C)C1CCN(CO)CC1 + hydrogen bromide (Br) -> CC(Br)C1CCN(CO)CC1 + methane (C): ΔH -1.4 kcal/mol
  broken: C-C in CC(C)C1CCN(CO)CC1 87.0, Br-H in hydrogen bromide (Br) 87.2
  formed: C-Br in CC(Br)C1CCN(CO)CC1 70.9, C-H in methane (C) 104.7